# Reaction enthalpies from bond strengths, computed (gas phase, 298.15 K, bond dissociation enthalpies in kJ/mol, ±2 kJ/mol)

CC(=O)NC1CCCN1 + Cl -> CC(=O)Cl + NC1CCCN1: ΔH 66 kJ/mol
  broken: C-N in CC(=O)NC1CCCN1 404, Cl-H in Cl 431
  formed: C-Cl in CC(=O)Cl 352, N-H in NC1CCCN1 417